# Isomers (computed, gas phase, 298.15 K)

## C12H13NO (±3 kJ/mol)

{"isomer": "CC(C)c1cc2cccc(C=O)c2[nH]1", "delta_h_relative_to_the_lowest_isomer_listed_kj_per_mol": 0.0}
{"isomer": "NC(=O)/C=C(/c1ccccc1)C1CC1", "delta_h_relative_to_the_lowest_isomer_listed_kj_per_mol": 114.7}
{"isomer": "C=CC(C=C)NC(=O)c1ccccc1", "delta_h_relative_to_the_lowest_isomer_listed_kj_per_mol": 125.6}
{"isomer": "CC(C)[C@H]1O[C@@H]1c1ccc(C#N)cc1", "delta_h_relative_to_the_lowest_isomer_listed_kj_per_mol": 147.9}
{"isomer": "Nc1ccc(/C=C/C=C/C=C/O)cc1", "delta_h_relative_to_the_lowest_isomer_listed_kj_per_mol": 154.4}
{"isomer": "Cc1ccc(/C=C/C=N/[C@H]2CO2)cc1", "delta_h_relative_to_the_lowest_isomer_listed_kj_per_mol": 229.9}
{"isomer": "C#C[C@H]1CN(c2ccccc2)CCO1", "delta_h_relative_to_the_lowest_isomer_listed_kj_per_mol": 290.8}
{"isomer": "C#CCN(C)/C=C\\Oc1ccccc1", "delta_h_relative_to_the_lowest_isomer_listed_kj_per_mol": 359.7}

## C6H9FO (±1.5 kJ/mol)

{"isomer": "O=C(CF)CC1CC1", "delta_h_relative_to_the_lowest_isomer_listed_kj_per_mol": 0.0}
{"isomer": "C=C(C)[C@H]1O[C@@H]1CF", "delta_h_relative_to_the_lowest_isomer_listed_kj_per_mol": 59.0}
{"isomer": "OC/C(=C\\F)C1CC1", "delta_h_relative_to_the_lowest_isomer_listed_kj_per_mol": 59.4}
{"isomer": "C/C(=C\\CF)[C@H]1CO1", "delta_h_relative_to_the_lowest_isomer_listed_kj_per_mol": 72.3}
{"isomer": "C=CC[C@H]1O[C@@H]1CF", "delta_h_relative_to_the_lowest_isomer_listed_kj_per_mol": 73.1}

## C6H9NO (±0.8 kJ/mol)

{"isomer": "COC/C(C)=C/C#N", "delta_h_relative_to_the_lowest_isomer_listed_kj_per_mol": 0.0}
{"isomer": "COC/C(C)=C\\C#N", "delta_h_relative_to_the_lowest_isomer_listed_kj_per_mol": 4.4}

## C5H5BO2 (±1.5 kJ/mol)

{"isomer": "C#CC#CCB(O)O", "delta_h_relative_to_the_lowest_isomer_listed_kj_per_mol": 0.0}
{"isomer": "C#CC=C=CB(O)O", "delta_h_relative_to_the_lowest_isomer_listed_kj_per_mol": 7.2}
{"isomer": "C#C[C@H]1C=C1B(O)O", "delta_h_relative_to_the_lowest_isomer_listed_kj_per_mol": 88.0}
{"isomer": "C#CC1=C[C@H]1B(O)O", "delta_h_relative_to_the_lowest_isomer_listed_kj_per_mol": 101.4}